**Geometry and vibrations (calculated, isolated molecules, Å, at the energy minimum)**

**c1ccc(O[C@@]23CCCCC[C@H]2CCCSCO3)nc1, C16H23NO2S**

Frequencies (harmonic, cm-1): 36, 45, 64, 81, 94, 121, 158, 193, 200, 220, 247, 263, 278, 292, 318, 341, 346, 369, 396, 411, 424, 468, 505, 512, 524, 534, 546, 610, 618, 660, 660, 725, 727, 762, 790, 801, 809, 835, 856, 863, 875, 896, 902, 907, 944, 952, 980, 984, 985, 1003, 1009, 1014, 1028, 1052, 1071, 1076, 1082, 1102, 1121, 1121, 1138, 1157, 1163, 1166, 1201, 1215, 1234, 1240, 1271, 1288, 1289, 1294, 1298, 1309, 1317, 1328, 1332, 1347, 1356, 1370, 1378, 1392, 1395, 1401, 1409, 1412, 1421, 1461, 1466, 1477, 1489, 1489, 1491, 1493, 1502, 1505, 1514, 1517, 1625, 1634, 3013, 3018, 3031, 3032, 3034, 3040, 3049, 3063, 3068, 3072, 3073, 3075, 3078, 3089, 3094, 3095, 3117, 3120, 3136, 3175, 3192, 3216, 3243
Zero-point energy: 979.2 kJ/mol
Entropy at 298.15 K (vibrations below 60 cm^-1 counted as 60): 558.5 J/(mol K)
Rotational constants (GHz): 0.408, 0.285, 0.213

43
c1ccc(O[C@@]23CCCCC[C@H]2CCCSCO3)nc1 C16H23NO2S
C 1.0881 -3.8793 -0.7328
H 0.7331 -4.6538 -1.4002
H -1.6923 2.9583 -1.2689
C -2.2519 0.8062 -0.0053
C -2.9307 0.6677 2.4879
H -2.2658 0.1766 -0.8954
H -2.0960 -0.9198 1.2841
H -2.9964 1.5914 -0.1687
C 0.9816 1.5144 -2.8199
H 2.7712 0.5860 -2.1109
C 2.6146 -3.0463 0.8842
H -0.9793 0.6857 -2.5171
H -0.5310 -0.7526 2.4843
H 0.5372 0.0998 3.6065
H -0.9655 2.2354 -3.3280
H -3.5686 1.5421 2.3507
C 2.2234 -4.0765 0.0379
H -0.9223 2.2223 0.9053
H 1.4452 2.5058 -2.8083
H 1.3484 -0.4162 -1.9660
N 0.3687 -2.7545 -0.7206
H 1.7551 2.0865 -0.2538
H 2.1386 -1.0662 1.5879
S -1.4384 1.3159 3.3133
C 1.8755 -1.8745 0.9268
O -0.0753 -0.7057 0.0346
H 3.4856 -3.1519 1.5157
H -3.7154 -0.4445 0.8838
O 0.7245 0.7178 1.7303
C -0.8949 1.5265 0.0675
C -0.7601 2.3949 -1.1947
H 2.4404 0.5475 0.1717
C 0.3343 0.6200 0.3670
C -2.7345 -0.0484 1.1612
C -0.5023 1.6688 -2.5185
C 0.7624 -1.7773 0.0853
C 1.6203 1.0108 -0.3722
H 1.1126 1.1197 -3.8294
C 1.7129 0.6054 -1.8437
H -3.4310 0.0020 3.1894
C -0.1178 0.2198 2.7475
H 2.7741 -5.0029 -0.0209
H 0.0218 3.1430 -1.0476

**C(=N/[C@@H]1CCCNC1)/[C@H]1C[C@@H]2SCCC[C@@H]2CS1, C14H24N2S2**

Frequencies (harmonic, cm-1): 15, 29, 45, 76, 100, 119, 137, 176, 204, 242, 253, 273, 280, 290, 333, 350, 361, 379, 422, 435, 439, 453, 465, 545, 566, 583, 606, 619, 700, 709, 741, 771, 775, 814, 822, 843, 872, 874, 890, 917, 918, 941, 943, 969, 973, 988, 1016, 1026, 1035, 1050, 1071, 1090, 1101, 1112, 1123, 1126, 1138, 1164, 1173, 1178, 1188, 1194, 1220, 1238, 1246, 1265, 1267, 1291, 1298, 1308, 1316, 1329, 1330, 1345, 1345, 1363, 1378, 1379, 1382, 1387, 1389, 1396, 1402, 1414, 1415, 1464, 1471, 1475, 1481, 1488, 1489, 1490, 1495, 1499, 1505, 1696, 2990, 3009, 3017, 3018, 3021, 3024, 3026, 3030, 3035, 3036, 3038, 3055, 3065, 3068, 3068, 3076, 3078, 3084, 3089, 3090, 3097, 3107, 3111, 3506
Zero-point energy: 975.2 kJ/mol
Entropy at 298.15 K (vibrations below 60 cm^-1 counted as 60): 552.9 J/(mol K)
Rotational constants (GHz): 0.654, 0.179, 0.165

42
C(=N/[C@@H]1CCCNC1)/[C@H]1C[C@@H]2SCCC[C@@H]2CS1 C14H24N2S2
C -1.0721 -0.5061 -0.4014
H -0.3189 0.2405 -0.1492
C -0.6441 -2.4119 3.6646
H 1.2361 -1.3425 3.7913
H 1.9117 3.0680 -4.4155
S -0.6626 0.6085 2.6109
C -2.1871 -0.4921 0.6382
H 0.4497 1.0623 -4.7354
H -2.6816 0.4829 0.6117
C 0.3131 2.2887 -2.2770
N 2.3845 1.1051 -3.9747
H -0.1790 -3.3978 3.7268
C -1.6328 -0.2371 -1.7768
H 1.0574 -0.4909 -4.1763
H 3.4564 2.8487 -3.6072
H 0.9438 -1.5185 1.5062
H -2.6545 -0.5830 -1.9350
C -0.3440 0.0180 4.2891
H -2.5888 -0.7713 2.7168
H -1.5685 -2.4648 4.2482
H 2.9652 0.5807 -3.3310
H 0.4685 -1.6608 5.3377
C -1.0164 -2.1300 2.2050
C 2.4178 2.5188 -3.6165
C 0.3082 0.8012 -2.6178
C 0.2726 -1.3718 4.3027
H -0.2924 2.8103 -3.0235
H 2.3104 2.3691 -1.4754
H -1.2823 0.0275 4.8482
C -1.7133 -0.7724 2.0615
H 0.3219 0.7525 4.7395
H -2.9277 -1.2480 0.3648
S -0.2558 -2.1304 -0.4707
C 1.7382 2.8305 -2.2859
H 1.7368 3.9074 -2.1062
H 0.8560 0.2522 -1.8417
H -1.7481 -2.8851 1.8977
C 0.1851 -2.2662 1.2786
C 1.0288 0.5742 -3.9478
H 0.6341 -3.2539 1.3888
N -1.0632 0.3375 -2.7561
H -0.1628 2.4497 -1.3073

**O=[N+]([O-])C[P@@H]Cl, CH3ClNO2P**

Frequencies (harmonic, cm-1): 50, 80, 164, 276, 458, 524, 581, 685, 745, 803, 890, 930, 983, 1206, 1277, 1393, 1437, 1616, 2429, 3088, 3176
Zero-point energy: 136.3 kJ/mol
Entropy at 298.15 K (vibrations below 60 cm^-1 counted as 60): 351.5 J/(mol K)
Rotational constants (GHz): 3.687, 1.657, 1.380

9
O=[N+]([O-])C[P@@H]Cl CH3ClNO2P
Cl 0.9880 -2.2304 0.2776
H 0.1349 0.2074 -1.6177
H -1.1309 -1.0203 1.2345
C -0.3524 0.2595 -0.6500
O 1.7261 1.1320 -0.1171
H -1.2530 0.8700 -0.6964
O 0.1554 1.2590 1.3777
N 0.5891 0.9460 0.2800
P -0.8572 -1.4232 -0.0885

**O=CCC(=O)[C@@H](O)CCO, C6H10O4**

Frequencies (harmonic, cm-1): 49, 73, 79, 136, 148, 202, 233, 242, 272, 342, 386, 429, 476, 484, 530, 635, 678, 786, 839, 896, 923, 1007, 1035, 1050, 1064, 1098, 1126, 1159, 1198, 1218, 1255, 1278, 1314, 1328, 1355, 1395, 1409, 1442, 1456, 1458, 1476, 1530, 1753, 1789, 2974, 2982, 3035, 3048, 3060, 3085, 3112, 3141, 3700, 3856
Zero-point energy: 424.8 kJ/mol
Entropy at 298.15 K (vibrations below 60 cm^-1 counted as 60): 431.7 J/(mol K)
Rotational constants (GHz): 1.912, 1.017, 0.806

20
O=CCC(=O)[C@@H](O)CCO C6H10O4
O -1.2585 -2.5508 -1.9074
H 0.8002 0.4562 2.5213
H 1.0702 2.4039 -0.3086
C 0.7136 0.2949 -0.9378
O 0.4865 1.1753 -1.7423
C 1.2104 0.6607 0.4511
H 0.7804 -1.8431 -0.5045
C -0.7619 -1.4554 -1.9332
H -1.6148 0.2229 2.4144
O -1.6443 -0.0850 0.3617
H 0.4096 -0.9907 1.5988
H 2.2132 0.2174 0.5303
H 1.3358 -1.3352 -2.1053
H -1.2503 -0.6041 -2.4312
H -1.1347 1.6239 1.4343
O 1.2924 2.0551 0.5664
C 0.5926 -1.1543 -1.3236
C -1.0811 0.5371 1.5154
H -2.5205 0.2722 0.2100
C 0.3611 0.0989 1.5900

**CP(C)c1ccc(CC[C@@]2(C(=O)O)CCCN2)c(Cl)n1, C14H20ClN2O2P**

Frequencies (harmonic, cm-1): 21, 22, 29, 43, 50, 90, 93, 107, 128, 138, 147, 201, 206, 211, 235, 247, 272, 285, 307, 319, 330, 377, 390, 401, 440, 466, 468, 502, 570, 573, 620, 639, 658, 695, 726, 727, 747, 757, 774, 804, 832, 840, 855, 875, 891, 893, 904, 921, 936, 944, 972, 976, 990, 992, 1035, 1043, 1078, 1097, 1132, 1145, 1148, 1161, 1164, 1187, 1213, 1239, 1254, 1257, 1273, 1293, 1309, 1320, 1325, 1328, 1334, 1352, 1378, 1389, 1397, 1439, 1457, 1462, 1468, 1472, 1474, 1480, 1486, 1496, 1503, 1506, 1534, 1589, 1625, 1827, 3019, 3032, 3034, 3038, 3045, 3053, 3059, 3089, 3101, 3108, 3125, 3126, 3126, 3130, 3131, 3132, 3178, 3203, 3385, 3534
Zero-point energy: 861.1 kJ/mol
Entropy at 298.15 K (vibrations below 60 cm^-1 counted as 60): 624.1 J/(mol K)
Rotational constants (GHz): 0.668, 0.123, 0.114

40
CP(C)c1ccc(CC[C@@]2(C(=O)O)CCCN2)c(Cl)n1 C14H20ClN2O2P
C 0.4876 0.2110 -5.9041
C 1.6679 -2.0737 -4.8294
C -0.4777 -0.2849 1.5089
H 0.9590 0.0190 -6.8678
N 0.5171 -0.0383 -2.8240
H -0.3952 0.8254 -6.0734
H 2.4556 0.8866 3.3791
C -0.9511 0.1293 -0.9109
H 0.5394 -0.5049 1.1761
H 0.3222 0.7911 5.5523
H 1.5834 -2.9948 -4.2545
C -0.3857 0.3313 2.9010
Cl 1.4720 1.3578 -0.8558
H -1.0512 2.3768 3.5034
H 2.1418 -2.3097 -5.7819
C -0.3968 -0.7938 -3.4614
H 0.8200 1.7616 2.0111
H -2.2518 0.6297 0.6944
O -2.7008 -0.0839 3.4242
H 1.8783 2.2469 4.3530
H 1.1832 0.7429 -5.2556
H 0.9320 -1.2953 3.4069
C -1.8829 -0.6495 -1.5847
H -2.3236 -1.7258 -3.4031
P -0.0046 -1.3935 -5.1600
C -1.6097 -1.1176 -2.8660
C 1.5825 1.3111 3.8830
C -1.8040 0.7158 3.3605
C 0.2369 -0.6306 3.9247
N 0.4742 1.5390 2.9353
C -1.1814 0.6158 0.4868
H 2.2802 -1.3576 -4.2822
O -1.9480 2.0031 3.6671
H -0.8223 1.6425 0.5726
H 1.7723 -0.2108 5.4371
H -2.8216 -0.8859 -1.1003
C 0.2336 0.3853 -1.6150
C 1.0050 0.2980 4.8588
H -0.5206 -1.2382 4.4130
H -1.0154 -1.2310 1.5807

**FC(F)(F)c1ccc(C(F)(F)F)o1, C6H2F6O**

Frequencies (harmonic, cm-1): 28, 44, 101, 101, 153, 206, 286, 348, 396, 422, 422, 460, 548, 552, 576, 613, 687, 730, 751, 760, 830, 894, 952, 960, 1036, 1128, 1144, 1198, 1206, 1226, 1228, 1266, 1341, 1358, 1423, 1624, 1664, 3277, 3288
Zero-point energy: 210.7 kJ/mol
Entropy at 298.15 K (vibrations below 60 cm^-1 counted as 60): 429.5 J/(mol K)
Rotational constants (GHz): 1.828, 0.418, 0.386

15
FC(F)(F)c1ccc(C(F)(F)F)o1 C6H2F6O
H -0.1377 -2.1522 1.4157
F -0.6714 -3.1295 -1.0923
C -0.0566 -1.2032 0.9187
F 1.4810 2.7287 -0.3855
C 0.2225 0.9492 0.4624
F -0.6176 3.0632 -0.0792
H 0.4225 0.3081 2.5265
C -0.5313 -1.8835 -1.5432
C -0.2164 -0.9755 -0.4064
O -0.0507 0.3329 -0.7116
F 0.7005 2.8850 1.6211
F -1.6619 -1.5346 -2.1576
C 0.2345 0.0733 1.4950
F 0.4348 -1.8810 -2.4622
C 0.4478 2.4192 0.3986